Calculated positions (Å), relaxed molecules. Atoms in the order of the SMILES, hydrogens last

atom x y z
C1 -1.562 -1.294 -2.412
O2 -0.475 -1.429 -1.488
C3 -0.025 -0.275 -0.980
O4 -0.493 0.802 -1.255
C5 1.134 -0.518 -0.049
C6 1.656 0.751 0.598
S7 1.033 0.995 2.283
C8 -0.704 1.226 1.899
O9 1.132 -0.326 2.955
H10 -1.788 -2.302 -2.740
H11 -1.267 -0.672 -3.252
H12 -2.422 -0.846 -1.921
H13 0.839 -1.241 0.716
H14 1.915 -1.007 -0.633
H15 1.414 1.641 0.017
H16 2.734 0.700 0.736
H17 -1.100 0.306 1.472
H18 -1.197 1.431 2.845
H19 -0.828 2.058 1.209

Bonds of each atom but hydrogen, with their lengths:
C1: O2 1.433, H10 1.084, H11 1.086, H12 1.087
O2: C1 1.433, C3 1.339
C3: O2 1.339, O4 1.206, C5 1.506
O4: C3 1.206
C5: C3 1.506, C6 1.517, H13 1.093, H14 1.091
C6: C5 1.517, S7 1.813, H15 1.090, H16 1.088
S7: C6 1.813, C8 1.794, O9 1.485
C8: S7 1.794, H17 1.089, H18 1.086, H19 1.088
O9: S7 1.485

Double bonds: C3=O4, S7=O9

SMILES: COC(=O)CC[S@@](C)=O

atom x y z
C1 -2.075 -0.578 -1.297
C2 -1.575 -0.012 0.023
C3 -0.137 0.465 -0.066
C4 0.885 -0.652 -0.325
C5 2.161 -0.153 0.350
C6 1.661 0.767 1.452
O7 2.299 1.220 2.377
N8 0.343 1.005 1.194
H9 -1.505 -1.460 -1.589
H10 -3.122 -0.868 -1.228
H11 -1.985 0.158 -2.097
H12 -2.210 0.825 0.327
H13 -1.640 -0.762 0.813
H14 -0.065 1.222 -0.857
H15 1.006 -0.863 -1.384
H16 0.535 -1.561 0.167
H17 2.771 0.450 -0.325
H18 2.793 -0.934 0.762
H19 -0.142 1.725 1.703

Bonds of each atom but hydrogen, with their lengths:
C1: C2 1.521, H9 1.090, H10 1.089, H11 1.091
C2: C1 1.521, C3 1.518, H12 1.094, H13 1.091
C3: C2 1.518, C4 1.536, N8 1.452, H14 1.097
C4: C3 1.536, C5 1.527, H15 1.087, H16 1.091
C5: C4 1.527, C6 1.520, H17 1.091, H18 1.086
C6: C5 1.520, O7 1.212, N8 1.364
O7: C6 1.212
N8: C3 1.452, C6 1.364, H19 1.006

Double bond: C6=O7

SMILES: CC[C@@H]1CCC(=O)N1